# Calculated bond dissociation enthalpy by substituent (isolated molecules, 298.15 K, from a machine-learned potential, ±0.6 kcal/mol)

substituent,molecule,product,bond dissociation enthalpy (kcal/mol)
silyl,N#CCCC([SiH3])CN,N#CCCC([SiH3])[CH]N + [H],89.9
methyl,CC(CN)CCC#N,CC([CH]N)CCC#N + [H],90.8
carboxymethyl,N#CCCC(CN)CC(=O)O,N#CCCC([CH]N)CC(=O)O + [H],91.4
H,N#CCCCCN,N#CCCC[CH]N + [H],92.4
4-chlorophenyl,N#CCCC(CN)c1ccc(Cl)cc1,N#CCCC([CH]N)c1ccc(Cl)cc1 + [H],93.2
cyclopropyl,N#CCCC(CN)C1CC1,N#CCCC([CH]N)C1CC1 + [H],93.3

substituent,molecule,product,bond dissociation enthalpy (kcal/mol)
amino,Nc1cc(Cc2ccccc2)n[nH]1,NC1=CC(Cc2ccccc2)=N[N]1 + [H],90.0
methoxy,COc1cc(Cc2ccccc2)n[nH]1,COC1=CC(Cc2ccccc2)=N[N]1 + [H],94.8
mercapto,Sc1cc(Cc2ccccc2)n[nH]1,SC1=CC(Cc2ccccc2)=N[N]1 + [H],97.5
acetoxy,CC(=O)Oc1cc(Cc2ccccc2)n[nH]1,CC(=O)OC1=CC(Cc2ccccc2)=N[N]1 + [H],100.5
chloro,Clc1cc(Cc2ccccc2)n[nH]1,ClC1=CC(Cc2ccccc2)=N[N]1 + [H],102.0
ethynyl,C#Cc1cc(Cc2ccccc2)n[nH]1,C#CC1=CC(Cc2ccccc2)=N[N]1 + [H],102.3
ethyl,CCc1cc(Cc2ccccc2)n[nH]1,CCC1=CC(Cc2ccccc2)=N[N]1 + [H],103.0
aminomethyl,NCc1cc(Cc2ccccc2)n[nH]1,NCC1=CC(Cc2ccccc2)=N[N]1 + [H],103.8
oxiranyl,c1ccc(Cc2cc(C3CO3)[nH]n2)cc1,C1=C(C2CO2)[N]N=C1Cc1ccccc1 + [H],104.1
carbamoyl,NC(=O)c1cc(Cc2ccccc2)n[nH]1,NC(=O)C1=CC(Cc2ccccc2)=N[N]1 + [H],105.3
H,c1ccc(Cc2cc[nH]n2)cc1,C1=CC(Cc2ccccc2)=N[N]1 + [H],106.2
formyl,O=Cc1cc(Cc2ccccc2)n[nH]1,O=CC1=CC(Cc2ccccc2)=N[N]1 + [H],108.1
carboxy,O=C(O)c1cc(Cc2ccccc2)n[nH]1,O=C(O)C1=CC(Cc2ccccc2)=N[N]1 + [H],109.9

substituent,molecule,product,bond dissociation enthalpy (kcal/mol)
cyclopropyl,O=C(O)c1ccc2cc(C3CC3)oc2c1,O=C(O)c1ccc2[c]c(C3CC3)oc2c1 + [H],119.6
phenyl,O=C(O)c1ccc2cc(-c3ccccc3)oc2c1,O=C(O)c1ccc2[c]c(-c3ccccc3)oc2c1 + [H],120.0
isopropyl,CC(C)c1cc2ccc(C(=O)O)cc2o1,CC(C)c1[c]c2ccc(C(=O)O)cc2o1 + [H],120.2
aminomethyl,NCc1cc2ccc(C(=O)O)cc2o1,NCc1[c]c2ccc(C(=O)O)cc2o1 + [H],120.3
vinyl,C=Cc1cc2ccc(C(=O)O)cc2o1,C=Cc1[c]c2ccc(C(=O)O)cc2o1 + [H],120.5
methylthio,CSc1cc2ccc(C(=O)O)cc2o1,CSc1[c]c2ccc(C(=O)O)cc2o1 + [H],120.6
mercapto,O=C(O)c1ccc2cc(S)oc2c1,O=C(O)c1ccc2[c]c(S)oc2c1 + [H],120.9
ethynyl,C#Cc1cc2ccc(C(=O)O)cc2o1,C#Cc1[c]c2ccc(C(=O)O)cc2o1 + [H],120.9
amino,Nc1cc2ccc(C(=O)O)cc2o1,Nc1[c]c2ccc(C(=O)O)cc2o1 + [H],121.2
formyl,O=Cc1cc2ccc(C(=O)O)cc2o1,O=Cc1[c]c2ccc(C(=O)O)cc2o1 + [H],121.2
methoxy,COc1cc2ccc(C(=O)O)cc2o1,COc1[c]c2ccc(C(=O)O)cc2o1 + [H],121.2
acetoxy,CC(=O)Oc1cc2ccc(C(=O)O)cc2o1,CC(=O)Oc1[c]c2ccc(C(=O)O)cc2o1 + [H],121.2
carboxy,O=C(O)c1ccc2cc(C(=O)O)oc2c1,O=C(O)c1ccc2[c]c(C(=O)O)oc2c1 + [H],121.3
bromo,O=C(O)c1ccc2cc(Br)oc2c1,O=C(O)c1ccc2[c]c(Br)oc2c1 + [H],121.5
trifluoromethyl,O=C(O)c1ccc2cc(C(F)(F)F)oc2c1,O=C(O)c1ccc2[c]c(C(F)(F)F)oc2c1 + [H],121.5
carbamoyl,NC(=O)c1cc2ccc(C(=O)O)cc2o1,NC(=O)c1[c]c2ccc(C(=O)O)cc2o1 + [H],121.8
acetamido,CC(=O)Nc1cc2ccc(C(=O)O)cc2o1,CC(=O)Nc1[c]c2ccc(C(=O)O)cc2o1 + [H],121.9
hydroxy,O=C(O)c1ccc2cc(O)oc2c1,O=C(O)c1ccc2[c]c(O)oc2c1 + [H],122.1
fluoro,O=C(O)c1ccc2cc(F)oc2c1,O=C(O)c1ccc2[c]c(F)oc2c1 + [H],122.3
nitro,O=C(O)c1ccc2cc([N+](=O)[O-])oc2c1,O=C(O)c1ccc2[c]c([N+](=O)[O-])oc2c1 + [H],122.4